Calculated vibrations of CC[C@@]1(/C=N\O)CC[C@@H](Cl)C1, C8H14ClNO (isolated molecules, harmonic):

Vibrational wavenumbers, cm⁻¹: 47, 85, 114, 135, 180, 203, 223, 262, 332, 344, 368, 404, 413, 436, 536, 612, 619, 680, 752, 788, 808, 862, 880, 898, 933, 946, 963, 980, 1008, 1036, 1061, 1074, 1111, 1139, 1183, 1207, 1223, 1277, 1291, 1296, 1319, 1336, 1344, 1359, 1362, 1372, 1382, 1418, 1476, 1488, 1498, 1506, 1510, 1514, 1697, 3033, 3036, 3045, 3061, 3070, 3096, 3108, 3116, 3118, 3123, 3128, 3131, 3154, 3844
Zero-point energy: 134.9 kcal/mol
Entropy at 298.15 K (vibrations below 60 cm^-1 counted as 60): 439.0 J/(mol K)
Rotational constants (GHz): 1.457, 0.640, 0.585